Computed heats of reaction (gas phase, 298.15 K, ±3 kJ/mol)

| reaction | type | ΔH (kJ/mol) | ΔG (kJ/mol) | log10 K |
| --- | --- | --- | --- | --- |
| CCC1CCC(=O)C(N)C1 + O (water) ⇌ CCC1CCC(O)(O)C(N)C1 | hydration of the carbonyl group | -40 | 13 | -2.3 |
| CCC1CCC(=O)C(N)C1 + [H][H] (hydrogen) ⇌ CCC1CCC(O)C(N)C1 | hydrogenation of the C=O bond | -68 | -28 | 4.8 |
| CCC1CCC(=O)C(N)C1 + ClCl (chlorine) ⇌ CC(Cl)C1CCC(=O)C(N)C1 + Cl (hydrogen chloride) | chlorination of a saturated carbon | -131 | -127 | 22.2 |
| CCC1CCC(=O)C(N)C1 + NO (hydroxylamine) ⇌ CCC1CCC(=NO)C(N)C1 + O (water) | oxime formation | -43 | -35 | 6.1 |
| CCC1CCC(=O)C(N)C1 + C (methane) ⇌ CC (ethane) + CC1CCC(=O)C(N)C1 | exchange of groups with methane | 9 | 6 | -1.0 |
| CCC1CCC(=O)C(N)C1 + CO (methanol) ⇌ CCC1CCC(O)(OC)C(N)C1 | addition of methanol to the carbonyl group | -51 | 9 | -1.6 |
| CCC1CCC(=O)C(N)C1 + CN (methylamine) ⇌ CCC1CCC(=NC)C(N)C1 + O (water) | imine formation with methylamine | -1 | 4 | -0.8 |
| CCC1CCC(=O)C(N)C1 + ClCl (chlorine) ⇌ CCC1CC(N)C(=O)C(Cl)C1 + Cl (hydrogen chloride) | chlorination of a saturated carbon | -120 | -117 | 20.5 |
| O=CC=CC(O)CCl + O (water) ⇌ O=CC=CC(O)CO + Cl (hydrogen chloride) | exchange of chlorine for hydroxyl | 21 | 23 | -4.0 |
| O=CC=CC(O)CCl + Br (hydrogen bromide) ⇌ O=CC(Br)CC(O)CCl | addition of hydrogen bromide to the C=C bond | -63 | -18 | 3.2 |
| O=CC=CC(O)CCl ⇌ O=CC=CC=CCl + O (water) | loss of water | 29 | -19 | 3.3 |
| O=CC=CC(O)CCl + [H][H] (hydrogen) ⇌ OCC=CC(O)CCl | hydrogenation of the C=O bond | -61 | -25 | 4.4 |
| O=CC=CC(O)CCl + O (water) ⇌ O=CCC(O)C(O)CCl | addition of water to the C=C bond | -49 | 0 | -0.1 |
| O=CC=CC(O)CCl + C=CC=C (1,3-butadiene) ⇌ O=CC1CC=CCC1C(O)CCl | Diels-Alder reaction with 1,3-butadiene | -157 | -92 | 16.1 |
| O=CC=CC(O)CCl + Br (hydrogen bromide) ⇌ O=CCC(Br)C(O)CCl | addition of hydrogen bromide to the C=C bond | -62 | -15 | 2.7 |
| O=CC=CC(O)CCl + O (water) ⇌ O=CC(O)CC(O)CCl | addition of water to the C=C bond | -47 | 3 | -0.5 |
| Fc1nc(Br)cs1 + ClCl (chlorine) ⇌ Fc1nc(Br)c(Cl)s1 + Cl (hydrogen chloride) | chlorination of the aromatic ring | -98 | -97 | 16.9 |
| Fc1nc(Br)cs1 + Cl (hydrogen chloride) ⇌ Fc1nc(Cl)cs1 + Br (hydrogen bromide) | exchange of bromine for chlorine | 4 | 4 | -0.7 |
| Fc1nc(Br)cs1 + O[N+](=O)[O-] (nitric acid) ⇌ O=[N+]([O-])c1sc(F)nc1Br + O (water) | nitration of the aromatic ring with nitric acid | -85 | -79 | 13.9 |
| COC(=O)c1ccc(Cl)cn1 + O[N+](=O)[O-] (nitric acid) ⇌ COC(=O)c1ncc(Cl)cc1[N+](=O)[O-] + O (water) | nitration of the aromatic ring with nitric acid | -87 | -81 | 14.1 |
| COC(=O)c1ccc(Cl)cn1 + ClCl (chlorine) ⇌ COC(=O)c1ccc(Cl)c(Cl)n1 + Cl (hydrogen chloride) | chlorination of the aromatic ring | -119 | -116 | 20.3 |
| COC(=O)c1ccc(Cl)cn1 + O[N+](=O)[O-] (nitric acid) ⇌ COC(=O)c1cc([N+](=O)[O-])c(Cl)cn1 + O (water) | nitration of the aromatic ring with nitric acid | -87 | -81 | 14.2 |
| COC(=O)c1ccc(Cl)cn1 + ClCl (chlorine) ⇌ O=C(OCCl)c1ccc(Cl)cn1 + Cl (hydrogen chloride) | chlorination of a saturated carbon | -116 | -113 | 19.7 |
| COC(=O)c1ccc(Cl)cn1 + ClCl (chlorine) ⇌ COC(=O)c1ncc(Cl)cc1Cl + Cl (hydrogen chloride) | chlorination of the aromatic ring | -97 | -95 | 16.6 |
| COC(=O)c1ccc(Cl)cn1 + O (water) ⇌ CO (methanol) + O=C(O)c1ccc(Cl)cn1 | hydrolysis of the C(=O)-O bond | 9 | 6 | -1.0 |